## Bond lengths and angles (calculated, isolated molecules, atoms numbered as in the SMILES, hydrogens last)

### CC(=O)[C@@](C)(c1ccccc1)c1cccnn1

bond     length (Å)
C1-C2    1.506
C2=O3    1.208
C2-C4    1.551
C4-C5    1.532
C4-C6    1.527
C6:C7    1.397
C7:C8    1.390
C8:C9    1.390
C9:C10   1.389
C10:C11  1.391
C4-C12   1.516
C12:C13  1.402
C13:C14  1.373
C14:C15  1.397
C15:N16  1.326
N16:N17  1.336
C11:C6   1.396
N17:C12  1.330
C1-H18   1.086
C1-H19   1.091
C1-H20   1.086
C5-H21   1.086
C5-H22   1.088
C5-H23   1.090
C7-H24   1.082
C8-H25   1.081
C9-H26   1.081
C10-H27  1.081
C11-H28  1.080
C13-H29  1.081
C14-H30  1.080
C15-H31  1.081

angle      value (degrees)
C1-C2-O3   121.3
C1-C2-C4   118.4
O3-C2-C4   120.1
C2-C4-C5   108.8
C2-C4-C6   107.4
C2-C4-C12  109.6
C5-C4-C6   112.5
C5-C4-C12  106.6
C6-C4-C12  112.0
C4-C6-C7   121.4
C4-C6-C11  120.4
C7-C6-C11  118.1
C6-C7-C8   121.1
C7-C8-C9   120.2

### O=CCCC(=O)O

bond    length (Å)
O1=C2   1.206
C2-C3   1.504
C3-C4   1.513
C4-C5   1.504
C5=O6   1.203
C5-O7   1.346
C2-H8   1.103
C3-H9   1.093
C3-H10  1.091
C4-H11  1.091
C4-H12  1.088
O7-H13  0.965

angle     value (degrees)
O1-C2-C3  123.8
C2-C3-C4  112.4
C3-C4-C5  111.3
C4-C5-O6  125.4
C4-C5-O7  111.7
O6-C5-O7  122.9

### C[Si](C)(C)/C=C\[C@@H](O)CCO

bond     length (Å)
C1-Si2   1.866
Si2-C3   1.871
Si2-C4   1.870
Si2-C5   1.875
C5=C6    1.341
C6-C7    1.497
C7-O8    1.436
C7-C9    1.519
C9-C10   1.522
C10-O11  1.413
C1-H12   1.091
C1-H13   1.091
C1-H14   1.091
C3-H15   1.091
C3-H16   1.091
C3-H17   1.091
C4-H18   1.091
C4-H19   1.091
C4-H20   1.090
C5-H21   1.088
C6-H22   1.087
C7-H23   1.094
O8-H24   0.960
C9-H25   1.092
C9-H26   1.092
C10-H27  1.097
C10-H28  1.089
O11-H29  0.962

angle       value (degrees)
C1-Si2-C3   109.1
C1-Si2-C4   109.3
C1-Si2-C5   106.7
C3-Si2-C4   110.0
C3-Si2-C5   110.5
C4-Si2-C5   111.1
Si2-C5-C6   128.0
C5-C6-C7    125.1
C6-C7-O8    110.0
C6-C7-C9    112.2
O8-C7-C9    107.3
C7-C9-C10   113.2
C9-C10-O11  113.2

### Cc1ccc(NC(=O)[C@@]2(B(O)O)CCCCN2)cc1S

bond     length (Å)
C1-C2    1.499
C2:C3    1.392
C3:C4    1.390
C4:C5    1.393
C5-N6    1.403
N6-C7    1.351
C7=O8    1.229
C7-C9    1.527
C9-B10   1.598
B10-O11  1.361
B10-O12  1.352
C9-C13   1.549
C13-C14  1.522
C14-C15  1.522
C15-C16  1.521
C16-N17  1.465
C5:C18   1.394
C18:C19  1.390
C19-S20  1.769
C19:C2   1.402
N17-C9   1.463
C1-H21   1.090
C1-H22   1.092
C1-H23   1.088
C3-H24   1.082
C4-H25   1.076
N6-H26   1.014
O11-H27  0.960
O12-H28  0.968
C13-H29  1.089
C13-H30  1.094
C14-H31  1.090
C14-H32  1.094
C15-H33  1.094
C15-H34  1.091
C16-H35  1.095
C16-H36  1.089
N17-H37  1.010
C18-H38  1.083
S20-H39  1.336

angle      value (degrees)
C1-C2-C3   120.7
C1-C2-C19  122.0
C3-C2-C19  117.2
C2-C3-C4   123.0
C3-C4-C5   118.8
C4-C5-N6   123.7
C4-C5-C18  119.5
N6-C5-C18  116.8
C5-N6-C7   129.0
N6-C7-O8   125.1
N6-C7-C9   114.1
O8-C7-C9   120.6
C7-C9-B10  105.6
C7-C9-C13  109.5